A distorted molecule: calculated positions (Å) and forces (eV/Å, ±0.009); atoms in the order of the SMILES, hydrogens last

Cc1ccc([C@H]2N[C@@H]2[C@@H]2CO2)cc1:

Energy above the relaxed shape: 2.058 eV

atom x y z Fx Fy Fz
C1 -2.073 -2.463 3.298 3.339 2.668 0.874
C2 -1.453 -1.735 2.069 -0.002 -0.898 1.237
C3 -1.665 -0.332 1.852 -3.470 -5.020 6.403
C4 -1.143 0.195 0.837 0.471 7.932 -3.936
C5 -0.357 -0.431 -0.053 2.240 2.320 -3.902
C6 0.320 0.326 -1.266 -2.685 0.534 3.495
N7 -0.257 1.704 -1.655 0.910 -1.763 2.665
C8 1.111 1.516 -0.993 0.631 1.317 -1.697
C9 2.298 1.761 -1.941 -1.157 -0.659 1.108
C10 2.298 2.800 -2.914 -1.903 0.834 1.129
O11 2.069 1.510 -3.346 -0.426 -1.263 0.028
C12 -0.051 -1.701 0.110 -0.158 -4.807 1.698
C13 -0.613 -2.458 1.223 -0.713 4.421 -1.026
H14 -2.593 -3.288 3.032 -1.891 -2.425 -0.945
H15 -2.669 -1.771 3.883 -0.237 -0.054 -0.014
H16 -1.251 -2.839 3.995 -0.868 0.598 -0.896
H17 -2.359 0.144 2.568 0.630 0.059 -0.635
H18 -1.373 1.318 0.684 0.559 -1.811 -0.136
H19 0.518 -0.352 -2.031 0.767 -0.600 -1.369
H20 -0.181 1.672 -2.643 0.599 0.441 -1.196
H21 1.258 1.960 0.044 -0.550 -0.770 -1.456
H22 3.227 1.424 -1.577 0.980 -0.556 0.249
H23 1.506 3.495 -2.859 -1.329 0.373 -0.307
H24 3.137 3.263 -3.202 3.313 1.202 -1.122
H25 0.545 -2.271 -0.581 0.330 0.147 -0.315
H26 -0.462 -3.452 1.421 0.619 -2.219 0.066